## Calculated bonds broken and formed (isolated molecules, 298.15 K, bond dissociation enthalpies in kJ/mol, ±2 kJ/mol)

CC(=O)NC1CC(C(C)=O)CCC1=O + hydrogen ([H][H]) → CC(=O)C1CCC(=O)C(N)C1 + acetaldehyde (CC=O)
Broken: N-C in CC(=O)NC1CC(C(C)=O)CCC1=O 423.2, H-H in hydrogen ([H][H]) 435.4
Formed: N-H in CC(=O)C1CCC(=O)C(N)C1 423.0, C-H in acetaldehyde (CC=O) 372.9
ΔH = 858.6 - 795.9 = 62.7 kJ/mol